Reaction thermochemistry, computed (isolated molecules, 298.15 K, machine-learned potential, ±0.03 eV)

reaction                                                                            heat of reaction (eV)
COCCC(=O)C(=O)CF + ClCl (chlorine) → COCCC(=O)C(=O)C(F)Cl + Cl (hydrogen chloride)  -1.174
COCCC(=O)C(=O)CF + CN (methylamine) → CN=C(CCOC)C(=O)CF + O (water)                 -0.265
COCCC(=O)C(=O)CF + O (water) → COCCC(=O)C(O)(O)CF                                   -0.543
COCCC(=O)C(=O)CF + O (water) → COCCC(O)(O)C(=O)CF                                   -0.445